## Bond lengths and angles (calculated, gas phase, atoms numbered as in the SMILES, hydrogens last)

### O=S(=O)(Nc1ccccc1)[C@@]12CCCC[C@@H]1[C@H]1CCC[C@@H]1O2

bond: length (Å)
O1=S2: 1.428
S2=O3: 1.429
S2-N4: 1.644
N4-C5: 1.420
C5:C6: 1.393
C6:C7: 1.389
C7:C8: 1.390
C8:C9: 1.391
C9:C10: 1.390
S2-C11: 1.816
C11-C12: 1.529
C12-C13: 1.523
C13-C14: 1.522
C14-C15: 1.522
C15-C16: 1.526
C16-C17: 1.518
C17-C18: 1.518
C18-C19: 1.566
C19-C20: 1.563
C20-C21: 1.509
C21-O22: 1.426
C10:C5: 1.393
C16-C11: 1.568
C21-C17: 1.506
O22-C11: 1.439

angle: value (degrees)
O1-S2-O3: 121.2
O1-S2-N4: 104.6
O1-S2-C11: 107.0
O3-S2-N4: 108.5
O3-S2-C11: 108.5
N4-S2-C11: 106.1
S2-N4-C5: 124.3
N4-C5-C6: 118.9
N4-C5-C10: 120.9
C6-C5-C10: 120.2
C5-C6-C7: 120.0
C6-C7-C8: 120.2
C7-C8-C9: 119.5
C8-C9-C10: 120.8

### CNc1cccc(C)c1C

bond: length (Å)
C1-N2: 1.446
N2-C3: 1.392
C3:C4: 1.396
C4:C5: 1.389
C5:C6: 1.386
C6:C7: 1.397
C7-C8: 1.506
C7:C9: 1.397
C9-C10: 1.502
C9:C3: 1.410

angle: value (degrees)
C1-N2-C3: 119.7
N2-C3-C4: 121.2
N2-C3-C9: 118.8
C4-C3-C9: 120.0
C3-C4-C5: 119.9
C4-C5-C6: 120.4
C5-C6-C7: 120.4
C6-C7-C8: 119.0
C6-C7-C9: 119.8
C8-C7-C9: 121.2
C7-C9-C10: 122.1
C7-C9-C3: 119.5
C10-C9-C3: 118.4

### C[S@@](=O)NCC(=O)O

bond: length (Å)
C1-S2: 1.790
S2=O3: 1.472
S2-N4: 1.681
N4-C5: 1.455
C5-C6: 1.504
C6=O7: 1.202
C6-O8: 1.342

angle: value (degrees)
C1-S2-O3: 106.1
C1-S2-N4: 93.9
O3-S2-N4: 111.2
S2-N4-C5: 112.8
N4-C5-C6: 109.1
C5-C6-O7: 124.9
C5-C6-O8: 111.4
O7-C6-O8: 123.7

### CN(c1cnc2ccccc2c1)[C@@H]1CCC[C@@H]2CCCCC[C@H]21

bond: length (Å)
C1-N2: 1.445
N2-C3: 1.387
C3:C4: 1.433
C4:N5: 1.306
N5:C6: 1.367
C6:C7: 1.412
C7:C8: 1.373
C8:C9: 1.412
C9:C10: 1.373
C10:C11: 1.416
C11:C12: 1.414
N2-C13: 1.468
C13-C14: 1.526
C14-C15: 1.521
C15-C16: 1.521
C16-C17: 1.527
C17-C18: 1.532
C18-C19: 1.530
C19-C20: 1.529
C20-C21: 1.530
C21-C22: 1.531
C22-C23: 1.533
C12:C3: 1.380
C23-C13: 1.541
C11:C6: 1.414
C23-C17: 1.537

angle: value (degrees)
C1-N2-C3: 117.1
C1-N2-C13: 116.7
C3-N2-C13: 120.5
N2-C3-C4: 119.9
N2-C3-C12: 123.4
C4-C3-C12: 116.7
C3-C4-N5: 125.1
C4-N5-C6: 118.2
N5-C6-C7: 118.5
N5-C6-C11: 121.7
C7-C6-C11: 119.8
C6-C7-C8: 120.3
C7-C8-C9: 120.1
C8-C9-C10: 120.5

### CN(c1cnc2ccccc2c1)[C@@H]1CCC[C@H]2CCCCC[C@@H]21

bond: length (Å)
C1-N2: 1.462
N2-C3: 1.431
C3:C4: 1.421
C4:N5: 1.311
N5:C6: 1.366
C6:C7: 1.415
C7:C8: 1.371
C8:C9: 1.413
C9:C10: 1.371
C10:C11: 1.416
C11:C12: 1.414
N2-C13: 1.476
C13-C14: 1.531
C14-C15: 1.525
C15-C16: 1.526
C16-C17: 1.530
C17-C18: 1.532
C18-C19: 1.531
C19-C20: 1.528
C20-C21: 1.525
C21-C22: 1.529
C22-C23: 1.536
C12:C3: 1.367
C23-C13: 1.544
C11:C6: 1.417
C23-C17: 1.535

angle: value (degrees)
C1-N2-C3: 110.1
C1-N2-C13: 113.0
C3-N2-C13: 113.7
N2-C3-C4: 121.5
N2-C3-C12: 120.6
C4-C3-C12: 117.9
C3-C4-N5: 124.8
C4-N5-C6: 117.4
N5-C6-C7: 118.3
N5-C6-C11: 122.5
C7-C6-C11: 119.3
C6-C7-C8: 120.3
C7-C8-C9: 120.5
C8-C9-C10: 120.3

### CN(c1cnc2ccccc2c1)[C@@H]1CCC[C@H]2CCCCC[C@H]21

bond: length (Å)
C1-N2: 1.449
N2-C3: 1.398
C3:C4: 1.432
C4:N5: 1.306
N5:C6: 1.368
C6:C7: 1.412
C7:C8: 1.373
C8:C9: 1.412
C9:C10: 1.373
C10:C11: 1.415
C11:C12: 1.416
N2-C13: 1.472
C13-C14: 1.526
C14-C15: 1.534
C15-C16: 1.535
C16-C17: 1.527
C17-C18: 1.527
C18-C19: 1.530
C19-C20: 1.526
C20-C21: 1.523
C21-C22: 1.528
C22-C23: 1.531
C12:C3: 1.377
C23-C13: 1.540
C11:C6: 1.413
C23-C17: 1.549

angle: value (degrees)
C1-N2-C3: 115.2
C1-N2-C13: 114.6
C3-N2-C13: 116.9
N2-C3-C4: 119.1
N2-C3-C12: 124.0
C4-C3-C12: 116.8
C3-C4-N5: 125.2
C4-N5-C6: 118.0
N5-C6-C7: 118.5
N5-C6-C11: 121.8
C7-C6-C11: 119.8
C6-C7-C8: 120.3
C7-C8-C9: 120.2
C8-C9-C10: 120.5